Calculated geometry (isolated molecules, Å, at the energy minimum)

37
C12H19F3N2O
C -0.2670 0.0284 -0.7059
C -1.4250 -2.2488 0.7534
C 0.2606 3.6897 -0.9531
H -1.3103 2.4482 -0.6593
C -2.2608 -1.3909 -0.1883
H -1.8312 0.4979 0.7397
H 1.9159 3.9633 0.4728
H 0.3406 3.6978 1.2106
C 0.4132 1.3955 -0.8800
H 0.9869 3.8499 -1.7521
H 0.6296 -2.7828 1.1032
H -2.3236 0.6216 -0.9484
H -0.3969 4.5557 -0.9180
H 1.5938 -0.9090 -0.2405
C 0.9830 3.4108 0.3745
H -2.2394 -1.8234 -1.1911
H 1.1374 1.2986 -1.6938
O 0.1780 -2.8953 -0.9228
C 1.1897 1.8854 0.3753
H -3.3007 -1.3932 0.1386
C 0.6016 -0.8227 0.2222
H -1.7749 -3.2810 0.7637
N 0.6738 -0.2448 1.5681
C -1.7275 0.0384 -0.2455
H -1.4945 -1.8581 1.7692
C 1.0121 -3.9304 -0.9452
F 1.0574 -4.4154 -2.1744
H 1.1894 1.5380 2.5109
C 0.6398 1.2178 1.6252
F 2.2629 -3.5995 -0.5826
C 0.0404 -2.2342 0.3680
H 2.2475 1.6320 0.2778
H -0.3917 1.5525 1.7699
H 1.5112 -0.5804 2.0220
F 0.6367 -4.9197 -0.1210
H -0.2614 -0.4684 -1.6789
N -0.4967 2.4766 -1.2642
SMILES: FC(F)(F)O[C@@H]1CCC[C@@H]2[C@H]1NC[C@@H]1CCN[C@@H]12

29
C10H15F3O
H 0.9331 2.1451 0.8959
C -0.9951 -0.4379 -1.7025
C 0.4533 1.6088 0.0808
O 1.8875 -0.5844 1.3772
H -2.5046 1.8317 0.4167
H -0.3891 0.2977 -2.2397
C 1.0593 -1.4502 -0.6905
C -0.1828 -1.7156 -1.5346
H -0.7980 -2.4795 -1.0492
H 0.1098 -2.1158 -2.5052
H 1.6429 -2.3590 -0.5458
H -1.8802 -0.6199 -2.3142
H -0.4326 2.6316 -1.6300
C -0.2265 0.3265 0.5895
H -0.8108 3.3986 -0.1062
H -2.1692 -0.5284 0.0905
H -2.6135 1.6940 -1.3346
H 1.7052 -0.7275 -1.1927
F 3.0827 -0.5713 3.1715
C 1.9403 -0.9803 2.6454
C -0.6742 2.4320 -0.5871
C 0.6593 -0.9046 0.6643
F 0.9386 -0.4879 3.3916
F 1.8783 -2.3143 2.7777
C -1.9455 1.5681 -0.4823
H 0.1392 -1.6896 1.2173
H 1.2360 1.3737 -0.6396
H -0.6188 0.5211 1.5902
C -1.4248 0.1372 -0.3546
SMILES: FC(F)(F)O[C@@H]1CCC[C@@H]2CCC[C@@H]21

29
C10H15F3O
C 0.3527 -1.8098 -0.6205
H -0.8779 0.5963 2.4287
H -0.0744 -3.5010 0.7059
C -0.9968 2.0392 0.8237
C -1.4441 -1.8383 1.0814
H 0.8873 -0.5932 1.0732
H -2.4977 0.8026 1.7740
H -1.7706 -0.2738 -0.3449
H -1.6422 2.2268 -0.0392
H 0.7371 2.8828 -0.1696
H 1.3615 -2.2105 -0.6903
H -1.1205 2.8883 1.4962
H 0.1560 0.8662 -1.4771
H -2.5024 -2.0947 1.0954
C -0.6187 -2.7480 0.1388
C 0.2861 -0.5023 0.1598
H -1.2632 -3.2814 -0.5576
H 1.1208 1.8796 1.2234
C -1.1832 -0.4250 0.5712
H -0.0002 -1.6378 -1.6397
C 2.4780 1.0280 -2.0674
C 0.4590 1.9713 0.3587
F 1.9536 0.2253 -3.0068
O 2.1238 0.6792 -0.8341
C -1.4423 0.7434 1.5025
F 2.0954 2.2738 -2.3902
F 3.7951 0.9640 -2.1659
H -1.0750 -1.9176 2.1064
C 0.7028 0.7666 -0.5360
SMILES: FC(F)(F)O[C@@H]1CCC[C@@H]2CCC[C@H]21

29
C10H15F3O
H -2.0353 1.6464 0.5504
H -2.2301 -0.0926 -1.4656
H 0.1498 -1.5502 -0.2534
F 0.3831 1.0991 3.6795
C 1.7568 -0.3661 -2.1610
C -1.7922 -0.8296 -0.7837
C 1.1707 0.3709 2.8726
C -0.2813 -0.7903 -0.9155
H 2.2938 -0.0412 -0.0693
F 2.2031 1.1636 2.5470
H 2.0202 0.2403 -3.0257
H -3.2746 -0.4718 0.7564
H -1.8341 -1.3010 1.3138
C 1.7504 0.4762 -0.8595
C 0.3295 -0.9468 -2.3027
H -0.2079 1.3277 -1.1031
H 2.4960 -1.1627 -2.0959
C 0.2755 0.5632 -0.4815
C -2.1891 -0.5039 0.6574
C -1.6027 0.8267 1.1304
H 2.2109 1.4546 -0.9884
F 1.6436 -0.6484 3.5710
H -2.1864 -1.8059 -1.0711
O 0.5279 -0.1032 1.8098
C -0.0921 0.8948 0.9483
H -0.2513 -0.3545 -3.0142
H 0.2877 1.8757 1.2345
H 0.3275 -1.9765 -2.6572
H -1.8496 1.0055 2.1766
SMILES: FC(F)(F)O[C@@H]1CCC[C@H]2CCC[C@@H]21